Electron affinities of radicals (computed, gas phase, 298.15 K, from a machine-learned potential, ±0.5 kcal/mol)

radical          anion             electron affinity (kcal/mol)
c1scc2c1CCC[N]2  c1scc2c1CCC[N-]2  28.1
c1scc2c1CC[N]2   c1scc2c1CC[N-]2   28.5
c1onc2c1[N]CN2   c1onc2c1[N-]CN2   33.3
c1scc2c1COC[N]2  c1scc2c1COC[N-]2  34.6
c1onc2c1NC[N]2   c1onc2c1NC[N-]2   42.8